Conformers, calculated (gas phase, atoms numbered as in the SMILES, hydrogens last, ±0.004 eV)

CC#CCC(=O)O/N=C/C1CC1

| conformer | shape | relative energy (eV) |
| --- | --- | --- |
| 1 | C3-C4-C5-O6 6°; C4-C5-O7-N8 -178°; C5-O7-N8-C9 -176°; N8-C9-C10-C11 147° | 0.000 |
| 2 | C3-C4-C5-O6 126°; C4-C5-O7-N8 -180°; C5-O7-N8-C9 -176°; N8-C9-C10-C11 146° | 0.001 |
| 3 | C3-C4-C5-O6 9°; C4-C5-O7-N8 -176°; C5-O7-N8-C9 -174°; N8-C9-C10-C11 147° | 0.001 |
| 4 | C3-C4-C5-O6 114°; C4-C5-O7-N8 -5°; C5-O7-N8-C9 169°; N8-C9-C10-C11 6° | 0.012 |
| 5 | C3-C4-C5-O6 10°; C4-C5-O7-N8 -175°; C5-O7-N8-C9 -171°; N8-C9-C10-C11 -3° | 0.026 |

CC#CCC(=O)O/N=C\C1CC1

| conformer | shape | relative energy (eV) |
| --- | --- | --- |
| 1 | C3-C4-C5-O6 8°; C4-C5-O7-N8 -178°; C5-O7-N8-C9 -178°; N8-C9-C10-C11 146° | 0.000 |
| 2 | C3-C4-C5-O6 162°; C4-C5-O7-N8 -175°; C5-O7-N8-C9 -172°; N8-C9-C10-C11 37° | 0.021 |
| 3 | C3-C4-C5-O6 108°; C4-C5-O7-N8 -7°; C5-O7-N8-C9 175°; N8-C9-C10-C11 36° | 0.054 |
| 4 | C3-C4-C5-O6 108°; C4-C5-O7-N8 -8°; C5-O7-N8-C9 174°; N8-C9-C10-C11 36° | 0.054 |

CC#CCC(=O)O/N=C/C1CCC1

| conformer | shape | relative energy (eV) |
| --- | --- | --- |
| 1 | C3-C4-C5-O6 7°; C4-C5-O7-N8 -179°; C5-O7-N8-C9 -177°; N8-C9-C10-C11 129° | 0.000 |
| 2 | C3-C4-C5-O6 -7°; C4-C5-O7-N8 176°; C5-O7-N8-C9 172°; N8-C9-C10-C11 2° | 0.008 |
| 3 | C3-C4-C5-O6 -5°; C4-C5-O7-N8 179°; C5-O7-N8-C9 179°; N8-C9-C10-C11 -4° | 0.008 |
| 4 | C3-C4-C5-O6 128°; C4-C5-O7-N8 -178°; C5-O7-N8-C9 -172°; N8-C9-C10-C11 -107° | 0.010 |
| 5 | C3-C4-C5-O6 139°; C4-C5-O7-N8 -176°; C5-O7-N8-C9 -173°; N8-C9-C10-C11 -108° | 0.012 |

CC#CCC(=O)O/N=C\C1CCC1

| conformer | shape | relative energy (eV) |
| --- | --- | --- |
| 1 | C3-C4-C5-O6 137°; C4-C5-O7-N8 -178°; C5-O7-N8-C9 -176°; N8-C9-C10-C11 71° | 0.000 |
| 2 | C3-C4-C5-O6 0°; C4-C5-O7-N8 -1°; C5-O7-N8-C9 180°; N8-C9-C10-C11 71° | 0.003 |
| 3 | C3-C4-C5-O6 107°; C4-C5-O7-N8 -6°; C5-O7-N8-C9 175°; N8-C9-C10-C11 -175° | 0.014 |
| 4 | C3-C4-C5-O6 108°; C4-C5-O7-N8 -6°; C5-O7-N8-C9 175°; N8-C9-C10-C11 73° | 0.016 |
| 5 | C3-C4-C5-O6 108°; C4-C5-O7-N8 -7°; C5-O7-N8-C9 176°; N8-C9-C10-C11 69° | 0.017 |

CC#CCC(=O)O/N=C/C=O

| conformer | shape | relative energy (eV) |
| --- | --- | --- |
| 1 | C3-C4-C5-O6 0°; C4-C5-O7-N8 180°; C5-O7-N8-C9 -180°; N8-C9-C10-O11 -180° | 0.000 |
| 2 | C3-C4-C5-O6 117°; C4-C5-O7-N8 178°; C5-O7-N8-C9 180°; N8-C9-C10-O11 180° | 0.003 |
| 3 | C3-C4-C5-O6 -118°; C4-C5-O7-N8 -179°; C5-O7-N8-C9 179°; N8-C9-C10-O11 180° | 0.003 |
| 4 | C3-C4-C5-O6 127°; C4-C5-O7-N8 -179°; C5-O7-N8-C9 -177°; N8-C9-C10-O11 -180° | 0.004 |
| 5 | C3-C4-C5-O6 130°; C4-C5-O7-N8 -177°; C5-O7-N8-C9 -176°; N8-C9-C10-O11 -180° | 0.006 |

CC#CCC(=O)O/N=C\C=O

| conformer | shape | relative energy (eV) |
| --- | --- | --- |
| 1 | C3-C4-C5-O6 150°; C4-C5-O7-N8 -176°; C5-O7-N8-C9 -174°; N8-C9-C10-O11 -180° | 0.000 |
| 2 | C3-C4-C5-O6 148°; C4-C5-O7-N8 -176°; C5-O7-N8-C9 -174°; N8-C9-C10-O11 -179° | 0.000 |
| 3 | C3-C4-C5-O6 0°; C4-C5-O7-N8 0°; C5-O7-N8-C9 180°; N8-C9-C10-O11 180° | 0.008 |
| 4 | C3-C4-C5-O6 -109°; C4-C5-O7-N8 7°; C5-O7-N8-C9 -176°; N8-C9-C10-O11 -179° | 0.010 |
| 5 | C3-C4-C5-O6 -1°; C4-C5-O7-N8 -180°; C5-O7-N8-C9 -179°; N8-C9-C10-O11 180° | 0.021 |